**Geometry and vibrations, computed (gas phase, Å, at the energy minimum)**

CSc1ccc(Cl)c(OCc2ccncn2)c1C, C13H13ClN2OS

31
CSc1ccc(Cl)c(OCc2ccncn2)c1C C13H13ClN2OS
N 1.5573 -3.7427 0.9415
C 0.4766 -2.9577 0.9490
H 0.2212 5.5001 -3.1493
H -1.6466 -2.8001 1.2701
C -0.4673 2.6163 1.4147
C -0.2794 3.2581 0.1967
C 0.0798 5.0042 -2.1922
C 1.3575 -5.0201 1.2590
H -0.8706 5.3180 -1.7674
Cl -0.7686 0.4218 2.9632
H -0.5673 3.1849 2.3273
C -0.1583 2.5201 -0.9789
O -0.5119 -0.8785 0.3467
C -0.8636 -4.7949 1.5759
H -1.8110 -5.2501 1.8339
C -0.5300 1.2349 1.4579
H -0.2311 4.3355 0.1812
H 0.8997 5.2724 -1.5302
C -0.4071 0.4869 0.2850
H 1.2260 -1.0384 1.4644
C -0.1051 0.3096 -2.2054
C -0.2229 1.1148 -0.9457
N 0.2009 -5.6002 1.5770
H 1.3922 -1.4576 -0.2489
S 0.0824 3.2482 -2.5621
H 0.8738 0.4530 -2.6659
H -0.2512 -0.7469 -2.0039
H 2.2312 -5.6576 1.2542
C -0.7829 -3.4455 1.2674
H -0.8524 0.6299 -2.9325
C 0.7286 -1.5186 0.6171

Frequencies (harmonic, cm-1): 11, 24, 38, 66, 89, 110, 126, 148, 155, 188, 204, 240, 248, 274, 292, 315, 345, 357, 371, 397, 484, 494, 525, 535, 585, 615, 622, 676, 694, 750, 757, 764, 814, 853, 860, 885, 921, 950, 975, 985, 990, 1008, 1021, 1036, 1039, 1059, 1082, 1096, 1162, 1186, 1195, 1208, 1237, 1254, 1268, 1290, 1297, 1326, 1358, 1402, 1412, 1422, 1455, 1478, 1478, 1494, 1495, 1500, 1505, 1512, 1606, 1609, 1621, 1633, 3025, 3035, 3047, 3070, 3094, 3139, 3150, 3154, 3179, 3192, 3206, 3224, 3234
Zero-point energy: 623 kJ/mol
Entropy at 298.15 K (vibrations below 60 cm^-1 counted as 60): 561.2 J/(mol K)
Rotational constants (GHz): 0.748, 0.165, 0.142

C=CCSSCC(C)C, C7H14S2

23
C=CCSSCC(C)C C7H14S2
H -1.2979 -2.7559 1.3395
H 1.0103 1.7776 1.3002
H -3.5517 -1.9254 0.5397
H 3.1063 1.5431 -1.0337
H 3.2989 0.8959 0.5944
C -3.0640 -0.0315 1.2973
H 1.2435 -0.4764 0.2898
C 2.9006 0.6806 -0.3968
H -0.6650 -1.1029 1.2643
S -0.8671 -2.2081 -0.8831
H 0.8469 2.4955 -0.3019
C 1.4012 0.4103 -0.3310
C -2.7668 -1.2630 0.8852
C 0.8876 0.0860 -1.7276
H 1.4881 -0.6977 -2.1884
C -1.3793 -1.7961 0.8243
C 0.6648 1.5918 0.2833
H 0.9443 0.9723 -2.3674
H -0.4108 1.4215 0.3079
H -4.0834 0.3249 1.3118
H 3.4410 -0.1748 -0.8017
H -2.2920 0.6487 1.6321
S -0.8554 -0.4165 -1.8383

Frequencies (harmonic, cm-1): 38, 55, 83, 90, 108, 190, 210, 228, 249, 285, 316, 341, 405, 410, 428, 524, 594, 729, 740, 818, 873, 878, 934, 938, 959, 971, 977, 1013, 1096, 1099, 1143, 1202, 1230, 1242, 1250, 1279, 1322, 1362, 1374, 1405, 1420, 1443, 1456, 1470, 1496, 1498, 1509, 1519, 1689, 3023, 3027, 3028, 3036, 3044, 3096, 3098, 3104, 3113, 3115, 3119, 3146, 3167, 3241
Zero-point energy: 516 kJ/mol
Entropy at 298.15 K (vibrations below 60 cm^-1 counted as 60): 457.5 J/(mol K)
Rotational constants (GHz): 1.550, 0.743, 0.632

FC(F)c1c(S)cncc1OC(F)(F)F, C7H4F5NOS

19
FC(F)c1c(S)cncc1OC(F)(F)F C7H4F5NOS
F -2.7804 0.9011 0.3621
F 2.5637 1.4905 1.7283
C -0.8959 -0.3124 -1.6242
O 0.6553 0.3483 1.5801
C 0.5594 0.1126 0.2164
H 2.6529 0.2332 -0.3070
C -0.7386 -0.0891 -0.2547
C 1.8650 0.4522 2.1779
C 0.2558 -0.3270 -2.4211
H -1.5834 0.1093 1.7354
C -1.8891 -0.0675 0.7108
C 1.6421 0.0811 -0.6499
F -2.5608 -1.2495 0.6662
H -3.2405 -0.4353 -1.4660
F 1.6434 0.6213 3.4650
S -2.3989 -0.5918 -2.4879
H 0.1634 -0.4976 -3.4867
F 2.6056 -0.6385 2.0111
N 1.4811 -0.1410 -1.9557

Frequencies (harmonic, cm-1): 11, 56, 66, 94, 101, 124, 179, 185, 215, 218, 293, 359, 381, 390, 443, 486, 536, 561, 583, 594, 627, 666, 692, 744, 769, 844, 879, 888, 946, 958, 1009, 1090, 1108, 1179, 1207, 1230, 1242, 1253, 1276, 1304, 1326, 1392, 1432, 1459, 1512, 1605, 1629, 2755, 3169, 3173, 3231
Zero-point energy: 290 kJ/mol
Entropy at 298.15 K (vibrations below 60 cm^-1 counted as 60): 492.8 J/(mol K)
Rotational constants (GHz): 0.932, 0.344, 0.276

COC[C@@](O)(S)C#N, C4H7NO2S

15
COC[C@@](O)(S)C#N C4H7NO2S
H -0.1291 -0.5218 -1.9491
H -0.0057 2.7759 -1.7921
O 0.6976 -0.0273 -1.8986
O -0.9675 -0.7247 0.1649
C 0.5988 0.7584 -0.7468
H 1.0491 -0.8392 0.6022
C -1.3724 -1.6165 1.1856
S -0.6822 2.0657 -0.8825
C 1.9090 1.3843 -0.5289
H -1.5262 -1.0840 2.1268
N 2.9347 1.8732 -0.3169
H -2.3082 -2.0628 0.8660
C 0.2517 -0.1008 0.4682
H -0.6259 -2.4000 1.3353
H 0.1763 0.5195 1.3660

Frequencies (harmonic, cm-1): 65, 97, 114, 165, 216, 221, 253, 305, 360, 378, 423, 459, 498, 583, 669, 893, 906, 996, 1078, 1106, 1158, 1188, 1195, 1238, 1276, 1379, 1432, 1482, 1503, 1508, 1522, 2296, 2709, 3008, 3014, 3062, 3078, 3158, 3777
Zero-point energy: 292 kJ/mol
Entropy at 298.15 K (vibrations below 60 cm^-1 counted as 60): 403.1 J/(mol K)
Rotational constants (GHz): 2.440, 1.191, 1.004

CC(C)(C/C(Br)=C\C(N)=O)c1cnns1, C9H12BrN3OS

27
CC(C)(C/C(Br)=C\C(N)=O)c1cnns1 C9H12BrN3OS
C -0.2080 1.4933 -0.0755
H -2.8019 1.4164 0.8572
N 2.3113 -1.2534 -2.1308
C -0.5369 0.9566 2.3223
C 0.9725 -1.3620 1.0961
C -2.3771 0.4197 0.7389
H -2.6717 0.0499 -0.2421
H -0.9518 0.2706 3.0596
N 0.3293 -3.1916 0.0127
C -0.2529 -0.8908 0.6903
C -0.8583 0.4762 0.9043
H 0.4379 0.1924 -3.2573
H 3.0623 -1.7091 -1.6409
O 2.5723 0.5704 -0.8187
C -0.2772 1.1302 -1.5256
H 1.7092 -0.8141 1.6595
H 0.5371 1.0339 2.4849
H -2.8112 -0.2324 1.4973
S -0.9743 -2.1514 -0.1877
H 1.6385 -1.8466 -2.5820
C 0.6299 0.4404 -2.2217
Br -1.8397 1.6936 -2.4513
H -0.6903 2.4591 0.0793
N 1.2647 -2.6322 0.7040
C 1.9143 -0.0503 -1.6344
H 0.8465 1.5892 0.1786
H -0.9745 1.9421 2.4832

Frequencies (harmonic, cm-1): 22, 45, 77, 87, 89, 134, 149, 187, 200, 232, 258, 262, 284, 320, 333, 373, 380, 419, 433, 446, 523, 542, 557, 589, 617, 639, 669, 678, 756, 776, 850, 862, 870, 891, 901, 925, 961, 1003, 1027, 1052, 1094, 1113, 1140, 1180, 1219, 1236, 1262, 1296, 1304, 1338, 1353, 1398, 1407, 1428, 1477, 1492, 1495, 1502, 1513, 1525, 1633, 1673, 1750, 3035, 3038, 3059, 3113, 3117, 3121, 3122, 3126, 3182, 3249, 3583, 3711
Zero-point energy: 543 kJ/mol
Entropy at 298.15 K (vibrations below 60 cm^-1 counted as 60): 527.3 J/(mol K)
Rotational constants (GHz): 0.581, 0.336, 0.289

C=CC/C=C/N(C)CC(=O)OC, C9H15NO2

27
C=CC/C=C/N(C)CC(=O)OC C9H15NO2
C 0.6971 -1.3158 -1.3728
H 0.1307 1.9682 -1.6908
H 2.1042 2.5849 1.1499
C -0.7112 -0.0870 -2.9558
C -0.8569 1.6776 2.2172
H 0.8761 3.2688 0.1202
C 0.1514 2.5142 1.9741
O -1.3931 -1.3300 -0.1406
H -0.8093 -2.1101 2.2825
H 1.3149 0.2516 0.5601
H -1.0817 0.8539 1.5518
C 0.9886 1.1425 0.0362
H 1.7105 -1.2927 -0.9728
H -0.7451 0.8703 -3.4725
C 0.4830 1.0668 -1.2021
H 0.6588 -2.1110 -2.1187
H 0.1319 -3.6281 2.2952
H -1.3600 -3.4931 1.3213
N 0.3830 -0.0659 -2.0000
H -1.6790 -0.2721 -2.4841
H -0.5219 -0.8637 -3.6953
O 0.3448 -2.5386 0.6127
H 0.3313 3.3361 2.6590
H -1.4898 1.8129 3.0825
C -0.4864 -2.9682 1.6986
C -0.2540 -1.7016 -0.2475
C 1.0821 2.4302 0.7919

Frequencies (harmonic, cm-1): 25, 44, 61, 104, 137, 144, 154, 167, 177, 224, 228, 268, 318, 355, 367, 412, 493, 510, 568, 585, 642, 729, 811, 883, 902, 908, 942, 953, 966, 1014, 1027, 1034, 1064, 1108, 1132, 1153, 1186, 1190, 1214, 1218, 1246, 1297, 1324, 1333, 1354, 1374, 1403, 1413, 1449, 1458, 1473, 1478, 1480, 1491, 1497, 1508, 1533, 1687, 1717, 1802, 3013, 3021, 3046, 3057, 3065, 3094, 3108, 3124, 3137, 3148, 3150, 3158, 3163, 3182, 3234
Zero-point energy: 607 kJ/mol
Entropy at 298.15 K (vibrations below 60 cm^-1 counted as 60): 489.6 J/(mol K)
Rotational constants (GHz): 1.004, 0.721, 0.498